Bonds broken and formed, calculated (isolated molecules, 298.15 K, bond dissociation enthalpies in kcal/mol, machine-learned potential, ±0.5 kcal/mol):

CC(CO)CC(N)=O + N → NCC(CO)CC(N)=O + [H][H]; broken C-H in CC(CO)CC(N)=O 101.7, N-H in N 107.2; formed C-N in NCC(CO)CC(N)=O 88.4, H-H in [H][H] 104.1; ΔH 208.9 - 192.5 = 16.4 kcal/mol

CC(CO)CCN + CCl → COCC(C)CCN + Cl; broken O-H in CC(CO)CCN 106.7, C-Cl in CCl 83.6; formed O-C in COCC(C)CCN 83.2, H-Cl in Cl 103.0; ΔH 190.3 - 186.2 = 4.1 kcal/mol